Geometry of CN(C)C[C@H](O)Cc1ccccc1, C11H17NO, calculated (isolated molecules, Å, at the energy minimum):

30
CN(C)C[C@H](O)Cc1ccccc1 C11H17NO
H 0.148 0.912 -0.395
C -2.492 0.448 3.039
H 1.808 -1.476 -2.059
H -3.796 1.274 1.548
H -0.082 -1.858 2.435
N 1.772 0.638 -1.747
H 0.884 1.466 -3.446
H -1.067 -0.562 4.287
C 0.628 -1.194 -0.589
C 1.569 1.757 -2.652
H 2.368 1.833 -0.093
H -1.368 -1.777 -1.078
C -1.367 -1.023 0.932
H 2.934 0.151 -0.069
H 1.259 -1.166 0.309
C -0.723 -1.778 -0.198
H -2.803 -0.020 -0.303
H 3.667 1.303 -1.184
H -2.926 1.013 3.851
H -0.237 0.180 -1.966
C 2.732 1.002 -0.715
C 0.504 0.210 -1.164
H -0.560 -2.818 0.085
C -1.446 -0.437 3.282
C -0.891 -1.165 2.237
C -2.979 0.594 1.745
C -2.419 -0.137 0.702
H 1.155 2.637 -2.138
O 1.210 -2.045 -1.557
H 2.520 2.039 -3.100

Rotational constants (GHz): 1.351, 0.418, 0.386